# Bond lengths and angles (calculated, gas phase, atoms numbered as in the SMILES, hydrogens last)

## FC(F)Sc1ncncc1Oc1nn[nH]n1

{"bond": "F1-C2", "length_angstrom": 1.349}
{"bond": "C2-F3", "length_angstrom": 1.344}
{"bond": "C2-S4", "length_angstrom": 1.812}
{"bond": "S4-C5", "length_angstrom": 1.754}
{"bond": "C5:N6", "length_angstrom": 1.328}
{"bond": "N6:C7", "length_angstrom": 1.336}
{"bond": "C7:N8", "length_angstrom": 1.327}
{"bond": "N8:C9", "length_angstrom": 1.337}
{"bond": "C9:C10", "length_angstrom": 1.376}
{"bond": "C10-O11", "length_angstrom": 1.384}
{"bond": "O11-C12", "length_angstrom": 1.342}
{"bond": "C12:N13", "length_angstrom": 1.345}
{"bond": "N13:N14", "length_angstrom": 1.314}
{"bond": "N14:N15", "length_angstrom": 1.312}
{"bond": "N15:N16", "length_angstrom": 1.328}
{"bond": "C10:C5", "length_angstrom": 1.394}
{"bond": "N16:C12", "length_angstrom": 1.321}

{"angle": "F1-C2-F3", "value_degrees": 107.5}
{"angle": "F1-C2-S4", "value_degrees": 106.3}
{"angle": "F3-C2-S4", "value_degrees": 111.3}
{"angle": "C2-S4-C5", "value_degrees": 98.4}
{"angle": "S4-C5-N6", "value_degrees": 121.1}
{"angle": "S4-C5-C10", "value_degrees": 118.3}
{"angle": "N6-C5-C10", "value_degrees": 120.6}
{"angle": "C5-N6-C7", "value_degrees": 116.6}
{"angle": "N6-C7-N8", "value_degrees": 127.3}
{"angle": "C7-N8-C9", "value_degrees": 115.7}
{"angle": "N8-C9-C10", "value_degrees": 121.7}
{"angle": "C9-C10-O11", "value_degrees": 121.2}
{"angle": "C9-C10-C5", "value_degrees": 118.2}
{"angle": "O11-C10-C5", "value_degrees": 120.5}

## C=C[C@@H]1C[C@H](N(C)C)C(=O)O1

{"bond": "C1=C2", "length_angstrom": 1.330}
{"bond": "C2-C3", "length_angstrom": 1.487}
{"bond": "C3-C4", "length_angstrom": 1.526}
{"bond": "C4-C5", "length_angstrom": 1.521}
{"bond": "C5-N6", "length_angstrom": 1.445}
{"bond": "N6-C7", "length_angstrom": 1.458}
{"bond": "N6-C8", "length_angstrom": 1.456}
{"bond": "C5-C9", "length_angstrom": 1.534}
{"bond": "C9=O10", "length_angstrom": 1.197}
{"bond": "C9-O11", "length_angstrom": 1.355}
{"bond": "O11-C3", "length_angstrom": 1.450}

{"angle": "C1-C2-C3", "value_degrees": 123.2}
{"angle": "C2-C3-C4", "value_degrees": 114.8}
{"angle": "C2-C3-O11", "value_degrees": 108.9}
{"angle": "C4-C3-O11", "value_degrees": 104.5}
{"angle": "C3-C4-C5", "value_degrees": 102.4}
{"angle": "C4-C5-N6", "value_degrees": 115.8}
{"angle": "C4-C5-C9", "value_degrees": 101.9}
{"angle": "N6-C5-C9", "value_degrees": 116.4}
{"angle": "C5-N6-C7", "value_degrees": 112.3}
{"angle": "C5-N6-C8", "value_degrees": 113.9}
{"angle": "C7-N6-C8", "value_degrees": 110.5}
{"angle": "C5-C9-O10", "value_degrees": 128.0}
{"angle": "C5-C9-O11", "value_degrees": 109.5}
{"angle": "O10-C9-O11", "value_degrees": 122.4}

## O=C(O)c1cscc1[N+](=O)[O-]

{"bond": "O1=C2", "length_angstrom": 1.203}
{"bond": "C2-O3", "length_angstrom": 1.323}
{"bond": "C2-C4", "length_angstrom": 1.513}
{"bond": "C4:C5", "length_angstrom": 1.370}
{"bond": "C5:S6", "length_angstrom": 1.700}
{"bond": "S6:C7", "length_angstrom": 1.692}
{"bond": "C7:C8", "length_angstrom": 1.369}
{"bond": "C8-N9", "length_angstrom": 1.453}
{"bond": "N9=O10", "length_angstrom": 1.215}
{"bond": "N9-O11", "length_angstrom": 1.233}
{"bond": "C8:C4", "length_angstrom": 1.440}

{"angle": "O1-C2-O3", "value_degrees": 121.7}
{"angle": "O1-C2-C4", "value_degrees": 119.1}
{"angle": "O3-C2-C4", "value_degrees": 119.2}
{"angle": "C2-C4-C5", "value_degrees": 115.3}
{"angle": "C2-C4-C8", "value_degrees": 135.6}
{"angle": "C5-C4-C8", "value_degrees": 109.1}
{"angle": "C4-C5-S6", "value_degrees": 113.6}
{"angle": "C5-S6-C7", "value_degrees": 92.3}
{"angle": "S6-C7-C8", "value_degrees": 111.0}
{"angle": "C7-C8-N9", "value_degrees": 117.2}
{"angle": "C7-C8-C4", "value_degrees": 114.0}
{"angle": "N9-C8-C4", "value_degrees": 128.8}
{"angle": "C8-N9-O10", "value_degrees": 117.7}
{"angle": "C8-N9-O11", "value_degrees": 119.2}

## O=CCCCF

{"bond": "O1=C2", "length_angstrom": 1.208}
{"bond": "C2-C3", "length_angstrom": 1.502}
{"bond": "C3-C4", "length_angstrom": 1.519}
{"bond": "C4-C5", "length_angstrom": 1.509}
{"bond": "C5-F6", "length_angstrom": 1.395}

{"angle": "O1-C2-C3", "value_degrees": 124.4}
{"angle": "C2-C3-C4", "value_degrees": 113.9}
{"angle": "C3-C4-C5", "value_degrees": 112.6}
{"angle": "C4-C5-F6", "value_degrees": 109.4}

## NC(=O)[C@@H](CB(O)O)N=O

{"bond": "N1-C2", "length_angstrom": 1.346}
{"bond": "C2=O3", "length_angstrom": 1.220}
{"bond": "C2-C4", "length_angstrom": 1.533}
{"bond": "C4-C5", "length_angstrom": 1.517}
{"bond": "C5-B6", "length_angstrom": 1.587}
{"bond": "B6-O7", "length_angstrom": 1.363}
{"bond": "B6-O8", "length_angstrom": 1.355}
{"bond": "C4-N9", "length_angstrom": 1.509}
{"bond": "N9=O10", "length_angstrom": 1.206}

{"angle": "N1-C2-O3", "value_degrees": 122.8}
{"angle": "N1-C2-C4", "value_degrees": 114.7}
{"angle": "O3-C2-C4", "value_degrees": 122.5}
{"angle": "C2-C4-C5", "value_degrees": 113.8}
{"angle": "C2-C4-N9", "value_degrees": 106.9}
{"angle": "C5-C4-N9", "value_degrees": 108.0}
{"angle": "C4-C5-B6", "value_degrees": 115.3}
{"angle": "C5-B6-O7", "value_degrees": 117.4}
{"angle": "C5-B6-O8", "value_degrees": 123.5}
{"angle": "O7-B6-O8", "value_degrees": 119.1}
{"angle": "C4-N9-O10", "value_degrees": 113.3}

## C[Si](C)(C)c1n[nH]c(CC2(O)CCC2)n1

{"bond": "C1-Si2", "length_angstrom": 1.861}
{"bond": "Si2-C3", "length_angstrom": 1.865}
{"bond": "Si2-C4", "length_angstrom": 1.861}
{"bond": "Si2-C5", "length_angstrom": 1.880}
{"bond": "C5:N6", "length_angstrom": 1.327}
{"bond": "N6:N7", "length_angstrom": 1.354}
{"bond": "N7:C8", "length_angstrom": 1.343}
{"bond": "C8-C9", "length_angstrom": 1.489}
{"bond": "C9-C10", "length_angstrom": 1.530}
{"bond": "C10-O11", "length_angstrom": 1.401}
{"bond": "C10-C12", "length_angstrom": 1.550}
{"bond": "C12-C13", "length_angstrom": 1.546}
{"bond": "C13-C14", "length_angstrom": 1.546}
{"bond": "C8:N15", "length_angstrom": 1.321}
{"bond": "N15:C5", "length_angstrom": 1.377}
{"bond": "C14-C10", "length_angstrom": 1.536}

{"angle": "C1-Si2-C3", "value_degrees": 110.6}
{"angle": "C1-Si2-C4", "value_degrees": 112.1}
{"angle": "C1-Si2-C5", "value_degrees": 107.2}
{"angle": "C3-Si2-C4", "value_degrees": 110.8}
{"angle": "C3-Si2-C5", "value_degrees": 107.9}
{"angle": "C4-Si2-C5", "value_degrees": 108.0}
{"angle": "Si2-C5-N6", "value_degrees": 123.3}
{"angle": "Si2-C5-N15", "value_degrees": 123.7}
{"angle": "N6-C5-N15", "value_degrees": 113.0}
{"angle": "C5-N6-N7", "value_degrees": 102.9}
{"angle": "N6-N7-C8", "value_degrees": 110.9}
{"angle": "N7-C8-C9", "value_degrees": 125.5}
{"angle": "N7-C8-N15", "value_degrees": 108.9}
{"angle": "C9-C8-N15", "value_degrees": 125.6}